Distorted molecules, calculated positions (Å) and forces (kcal/mol/Å, ±0.2). Atoms in the order of the SMILES, hydrogens last

COC(=O)C(=O)C(=O)C=O

Energy above the relaxed shape: 62.0 kcal/mol

{"atoms": ["C", "O", "C", "O", "C", "O", "C", "O", "C", "O", "H", "H", "H", "H"],
 "positions": [[0.82, -2.211, 1.155], [-0.279, -1.484, 0.937], [-0.207, -0.579, -0.09], [0.688, -0.525, -0.673], [-1.301, 0.338, -0.255], [-2.352, 0.414, 0.223], [-0.804, 1.556, -1.236], [-1.484, 1.895, -2.209], [0.267, 2.448, -0.808], [0.583, 2.456, 0.382], [1.821, -1.769, 1.464], [0.401, -2.911, 2.054], [0.837, -3.042, 0.211], [0.712, 3.179, -1.485]],
 "forces": [[19.1, -154.9, 17.5], [-79.9, 76.9, -0.8], [-237.0, -91.8, 236.9], [324.6, 40.0, -239.2], [36.6, 80.4, -55.5], [-73.5, -9.7, 35.1], [-60.6, -14.7, -40.1], [21.6, -18.5, 32.3], [34.7, 14.9, 58.8], [-7.0, -3.8, -26.9], [-34.9, -2.1, -20.5], [38.3, 34.4, -42.4], [22.2, 51.7, 55.5], [-4.2, -2.6, -10.7]]}

COC[C@H](O)C[C@@H]1CO1

Energy above the relaxed shape: 46.7 kcal/mol

{"atoms": ["C", "O", "C", "C", "O", "C", "C", "C", "O", "H", "H", "H", "H", "H", "H", "H", "H", "H", "H", "H", "H"],
 "positions": [[0.242, 2.764, 1.638], [0.725, 2.197, 0.532], [0.107, 0.939, 0.367], [0.593, 0.239, -0.891], [0.581, 1.178, -2.057], [-0.072, -0.916, -1.287], [0.094, -2.119, -0.241], [-0.982, -3.151, 0.002], [-0.754, -2.046, 0.949], [0.343, 2.361, 2.558], [-0.836, 3.151, 1.451], [0.883, 3.791, 1.617], [0.198, 0.327, 1.276], [-1.051, 1.081, 0.252], [1.694, 0.038, -0.732], [0.789, 1.963, -1.721], [-1.221, -0.84, -1.387], [0.234, -1.349, -2.125], [1.136, -2.406, -0.016], [-1.918, -3.109, -0.521], [-0.583, -4.063, 0.422]],
 "forces": [[-21.0, 183.3, -46.9], [18.4, -69.1, -42.3], [-63.6, -7.0, -14.5], [89.9, 104.6, -0.7], [-39.7, -136.7, -15.5], [-123.2, -100.0, 90.1], [-26.0, 19.3, 2.6], [46.6, 41.0, 16.7], [8.4, -12.4, -27.5], [10.4, -48.1, 61.7], [29.9, -20.1, 13.8], [-36.1, -45.8, 17.6], [7.8, -1.2, -7.5], [39.9, -0.1, 3.3], [-21.2, -1.6, -1.2], [32.0, 119.0, 48.2], [38.9, 9.7, 3.8], [37.8, -26.9, -90.2], [-13.5, 2.7, -2.8], [-3.7, -2.8, -3.0], [-12.0, -7.6, -6.0]]}